Computed forces (nN, ±0.014) and positions (pm), a distorted molecule. Atoms in the order of the SMILES, hydrogens last

## COC(=O)[C@H]1CCC=C[C@H]1N(C)C

Energy above the relaxed shape: 901 zJ

C1: force (-1.416, 15.480, 8.797); at (-76.7, -11.3, -378.1)
O2: force (-1.700, 1.691, 2.242); at (-119.1, -28.4, -240.1)
C3: force (6.246, -7.917, -9.091); at (-41.0, -84.7, -150.1)
O4: force (-4.620, 5.199, 2.953); at (56.3, -160.2, -193.7)
C5: force (20.902, 3.089, 3.740); at (-83.5, -82.8, -15.7)
C6: force (-1.763, 0.644, -1.570); at (-8.0, -201.0, 69.5)
C7: force (-0.602, 7.688, -0.752); at (-66.2, -202.3, 211.6)
C8: force (-1.954, -13.706, 0.109); at (-54.5, -45.0, 270.3)
C9: force (2.311, 7.443, -9.318); at (-53.7, 57.2, 200.8)
C10: force (-15.500, -6.128, 6.236); at (-41.7, 65.1, 40.2)
N11: force (12.474, 0.130, -4.850); at (56.3, 125.1, -17.7)
C12: force (-4.395, 3.651, -1.468); at (70.1, 263.2, 9.2)
C13: force (-2.908, 1.137, 6.086); at (195.9, 60.1, 13.9)
H14: force (1.093, -12.974, -6.822); at (-67.5, -97.0, -410.4)
H15: force (2.008, -2.133, -1.225); at (-159.5, 60.8, -406.3)
H16: force (-0.856, -0.635, -1.290); at (19.8, 42.6, -366.3)
H17: force (-18.651, -2.394, 2.546); at (-169.7, -99.6, 0.1)
H18: force (-1.570, -0.822, 1.164); at (101.1, -184.7, 54.1)
H19: force (0.902, 0.653, -0.443); at (-39.9, -296.8, 24.9)
H20: force (0.991, 0.370, -0.541); at (-172.8, -232.7, 217.6)
H21: force (2.134, -2.620, 1.726); at (-14.9, -252.5, 285.6)
H22: force (-0.171, 0.288, 4.799); at (-64.3, -41.6, 371.1)
H23: force (-0.116, 2.470, 0.843); at (-45.7, 148.7, 250.9)
H24: force (3.552, -0.505, 0.547); at (-146.6, 116.7, 13.7)
H25: force (0.340, 0.719, -0.701); at (81.7, 280.1, 117.9)
H26: force (-0.376, -0.442, 0.980); at (149.1, 308.7, -53.1)
H27: force (3.967, -1.690, 1.767); at (-34.4, 315.1, -28.1)
H28: force (-1.437, -0.050, -0.825); at (217.9, -44.3, -4.4)
H29: force (2.075, 2.110, -2.290); at (271.3, 117.0, -27.3)
H30: force (-0.957, -0.743, -3.347); at (216.1, 76.4, 130.9)